Calculated isomers of C5H7NO2 (gas phase, 298.15 K, from a machine-learned potential, ±1.5 kJ/mol)

| isomer | relative enthalpy (kJ/mol) |
| --- | --- |
| N#CCCC(=O)CO | 0.0 |
| N#C[C@@H]1CO[C@@H](O)C1 | 3.9 |